# Deprotonation enthalpies, calculated (isolated molecules, 298.15 K, ±0.02 eV)

## NC(=O)c1ccc2ccoc2c1

ion formed: atom; deprotonation enthalpy (eV)
- [NH-]C(=O)c1ccc2ccoc2c1: N; 15.303

## NCc1cc2ccc(-c3ccccc3)cc2o1

- [NH-]Cc1cc2ccc(-c3ccccc3)cc2o1: N; 16.715

## NCc1cc2ccc(C(=O)O)cc2o1

- NCc1cc2ccc(C(=O)[O-])cc2o1: O; 14.691
- [NH-]Cc1cc2ccc(C(=O)O)cc2o1: N; 16.554

## NCc1cc2ccc(C=O)cc2o1

- [NH-]Cc1cc2ccc(C=O)cc2o1: N; 16.490